Bond dissociation enthalpies, computed (gas phase, 298.15 K, ±2 kJ/mol)

C=COC(=O)Cc1ccc(C)cc1

bond: radicals formed; bond dissociation enthalpy (kJ/mol)
C-O: C=C[O] + Cc1ccc(C[C]=O)cc1; 318
C-C: C=CO[C]=O + [CH2]c1ccc(C)cc1; 337
C-H: C=COC(=O)[CH]c1ccc(C)cc1 + [H]; 348
C-H: [CH2]c1ccc(CC(=O)OC=C)cc1 + [H]; 374
C-C: [CH2]C(=O)OC=C + Cc1cc[c]cc1; 411
C-O: [CH]=C + Cc1ccc(CC([O])=O)cc1; 420
C-C: C=COC(=O)Cc1cc[c]cc1 + [CH3]; 433
C-H: C=COC(=O)Cc1c[c]c(C)cc1 + [H]; 471
C-H: C=COC(=O)Cc1[c]cc(C)cc1 + [H]; 472
C-H: C=[C]OC(=O)Cc1ccc(C)cc1 + [H]; 473
C-H: [CH]=COC(=O)Cc1ccc(C)cc1 + [H]; 477

C#CCCS(C)=O

C-S: C#CCC[S]=O + [CH3]; 228
C-S: C#CC[CH2] + C[S]=O; 228
C-C: C#C[CH2] + [CH2]S(C)=O; 327
C-H: C#C[CH]CS(C)=O + [H]; 367
C-H: C#CC[CH]S(C)=O + [H]; 416
C-H: C#CCCS([CH2])=O + [H]; 424
C-C: [C]#C + [CH2]CS(C)=O; 515
C-H: [C]#CCCS(C)=O + [H]; 559

C#CCNC(=O)CS

C-S: C#CCNC([CH2])=O + [SH]; 299
C-C: C#CCN[C]=O + [CH2]S; 344
C-H: C#C[CH]NC(=O)CS + [H]; 344
C-N: C#C[CH2] + [NH]C(=O)CS; 352
S-H: C#CCNC(=O)C[S] + [H]; 364
C-H: C#CCNC(=O)[CH]S + [H]; 378
C-N: C#CC[NH] + O=[C]CS; 409
N-H: C#CC[N]C(=O)CS + [H]; 458
C-C: [C]#C + [CH2]NC(=O)CS; 485
C-H: [C]#CCNC(=O)CS + [H]; 559

CSc1cocc1C(C)(C)C

C-S: [CH3] + CC(C)(C)c1cocc1[S]; 267
C-C: CSc1cocc1[C](C)C + [CH3]; 326
C-S: C[S] + CC(C)(C)c1[c]coc1; 384
C-H: [CH2]Sc1cocc1C(C)(C)C + [H]; 396
C-H: [CH2]C(C)(C)c1cocc1SC + [H]; 427
C-C: CSc1[c]coc1 + C[C](C)C; 450
C-H: CSc1co[c]c1C(C)(C)C + [H]; 497
C-H: CSc1[c]occ1C(C)(C)C + [H]; 501